Distorted molecules, calculated positions (Å) and forces (eV/Å, ±0.009). Atoms in the order of the SMILES, hydrogens last

CSCSC[Si](C)(C)C

Energy above the relaxed shape: 0.25 eV

25
positions, forces
C -0.17 -3.50 1.86 0.47 0.20 -0.21
S 0.86 -2.25 2.62 0.05 0.03 -0.06
C -0.36 -0.94 2.81 0.33 0.42 0.05
S -0.98 -0.20 1.28 -1.03 -0.47 0.22
C 0.48 0.49 0.55 0.29 -0.41 0.68
Si 0.14 1.14 -1.14 -0.78 0.93 -1.14
C 1.70 1.91 -1.79 1.20 0.87 0.62
C -0.37 -0.23 -2.28 -0.68 -1.27 2.05
C -1.24 2.46 -1.10 0.79 -0.95 1.06
H -0.91 -3.85 2.54 -0.64 -0.22 0.50
H 0.46 -4.32 1.58 0.45 -0.43 0.03
H -0.62 -3.15 0.95 -0.32 0.39 -0.30
H 0.13 -0.15 3.39 -0.18 -0.34 -0.01
H -1.23 -1.32 3.37 0.09 0.18 -0.16
H 0.83 1.27 1.22 0.30 0.43 0.11
H 1.23 -0.29 0.53 0.23 -0.05 -0.15
H 2.53 1.18 -1.86 -0.50 0.47 0.07
H 1.57 2.37 -2.79 -0.10 -0.20 0.25
H 2.04 2.76 -1.11 -0.37 -1.07 -0.82
H -1.28 -0.76 -1.88 0.62 0.56 -0.28
H 0.39 -1.00 -2.30 0.23 -0.04 -0.27
H -0.60 0.10 -3.25 -0.16 0.47 -1.43
H -2.14 2.04 -0.67 -0.22 -0.10 -0.13
H -0.94 3.25 -0.41 0.03 0.27 -0.19
H -1.44 2.85 -2.08 -0.11 0.32 -0.50

NC(=O)c1cc[nH]c(=O)c1

Energy above the relaxed shape: 0.34 eV

16
positions, forces
N 2.09 -1.60 0.78 1.52 -0.61 1.94
C 1.37 -0.59 1.29 -1.39 1.81 1.92
O 1.56 -0.11 2.42 0.05 -0.83 -1.57
C 0.21 -0.08 0.44 1.57 -0.88 0.18
C -0.30 -0.91 -0.64 -1.05 2.46 0.48
C -1.28 -0.30 -1.38 0.53 -3.13 -0.88
N -1.71 0.95 -1.17 0.44 -0.50 0.13
C -1.24 1.76 -0.18 0.14 1.75 1.41
O -1.71 2.90 -0.05 0.28 -0.70 -0.20
C -0.20 1.19 0.68 -1.56 -1.07 -2.29
H 2.92 -1.87 1.33 -0.89 0.25 -0.73
H 2.09 -1.75 -0.18 0.08 -0.34 -1.56
H 0.00 -1.92 -0.76 0.02 -0.49 -0.22
H -1.77 -0.91 -2.18 0.26 0.97 0.61
H -2.42 1.31 -1.76 -0.70 0.53 -0.47
H 0.19 1.81 1.42 0.70 0.80 1.25

Nc1ccc(NC(=O)NCl)cc1

Energy above the relaxed shape: 0.71 eV

20
positions, forces
N 0.08 0.61 -3.77 0.04 0.02 -0.03
C 0.03 0.34 -2.39 -0.01 -0.02 0.01
C 0.65 1.18 -1.47 0.00 0.01 -0.03
C 0.55 0.97 -0.11 0.00 0.00 0.04
C -0.18 -0.12 0.37 0.00 -0.01 0.00
N -0.34 -0.42 1.74 -0.01 -0.04 0.01
C 0.28 0.17 2.78 0.16 0.81 0.16
O 1.09 1.08 2.74 0.09 -0.01 -0.21
N -0.13 -0.27 4.06 2.90 6.25 -0.72
Cl -0.63 -1.69 4.21 -3.17 -7.69 0.98
C -0.80 -0.97 -0.54 0.00 0.00 0.02
C -0.71 -0.74 -1.91 0.01 0.02 0.01
H 0.89 1.13 -4.05 -0.03 -0.02 0.01
H -0.03 -0.21 -4.34 0.00 0.01 0.00
H 1.21 2.03 -1.83 0.00 -0.01 0.00
H 1.05 1.63 0.59 0.00 -0.01 0.00
H -0.96 -1.18 1.96 -0.01 -0.01 -0.03
H 0.61 -0.11 4.72 0.02 0.70 -0.20
H -1.37 -1.82 -0.18 0.01 0.00 -0.01
H -1.21 -1.41 -2.59 -0.01 -0.01 -0.01

C=C(C)c1cccc(-c2ccc(Cl)cc2)c1

Energy above the relaxed shape: 9.76 eV

29
positions, forces
C 1.18 -3.18 -1.47 4.13 3.53 7.93
C 0.49 -2.29 -2.02 -4.82 2.11 -4.72
C -0.19 -2.64 -3.28 1.75 -4.59 -3.32
C 0.06 -0.92 -1.76 3.47 -7.81 13.15
C 0.01 -0.02 -2.53 -1.91 14.71 -10.64
C -0.26 1.54 -2.24 0.03 -5.68 1.05
C -0.44 1.78 -0.95 1.62 -0.93 1.05
C -0.11 0.80 0.07 -0.42 -1.19 0.76
C -0.22 1.24 1.53 -4.63 -14.09 -4.40
C -0.79 0.25 2.55 0.37 -0.63 -12.17
C -0.70 0.55 3.74 -3.95 -4.17 9.94
C -0.24 1.67 4.22 1.84 9.34 0.30
Cl -0.34 2.12 5.91 0.07 -0.59 -0.18
C 0.04 2.84 3.32 -1.91 -10.65 -1.35
C 0.19 2.29 1.94 5.41 16.90 4.34
C 0.17 -0.52 -0.29 -0.91 -0.60 0.03
H 1.49 -4.13 -1.62 0.55 -2.64 -0.79
H 1.73 -2.48 -0.32 -1.07 -2.85 -3.09
H 0.26 -2.33 -4.21 0.56 1.50 -0.18
H 0.03 -3.72 -3.56 -0.16 0.51 0.97
H -1.20 -2.65 -3.51 -2.06 0.93 0.81
H 0.07 0.06 -3.62 0.18 -1.59 -0.05
H -0.55 2.18 -3.02 0.09 0.82 -1.15
H -0.51 2.75 -0.61 -0.83 1.91 0.73
H -1.32 -0.60 2.12 0.28 0.24 0.46
H -1.36 -0.10 4.49 1.90 1.13 -1.30
H 0.52 3.60 3.65 2.41 4.88 1.82
H 0.70 3.20 1.25 -1.37 -2.80 1.29
H 0.40 -1.42 0.45 -0.60 2.30 -1.29

Nc1ccc(CC(=O)/C=C/O)cc1

Energy above the relaxed shape: 8.39 eV

24
positions, forces
N 3.81 -0.42 1.09 -3.41 -6.80 8.94
C 2.63 0.11 1.02 -4.84 4.62 -8.27
C 2.29 0.73 -0.29 -0.40 -0.56 -0.11
C 0.90 1.00 -0.78 4.21 -0.92 7.12
C -0.06 0.96 0.36 6.29 -0.66 -5.58
C -1.27 1.33 -0.04 -10.73 6.62 -0.54
C -2.45 0.22 -0.16 6.41 4.18 -0.71
O -3.41 0.32 0.46 -5.38 -0.34 2.97
C -2.04 -0.64 -1.16 3.70 -3.96 -3.22
C -2.68 -1.80 -1.28 -5.87 -0.63 0.73
O -2.65 -2.74 -2.27 -3.88 0.40 3.23
C 0.33 0.28 1.44 -14.55 2.40 0.66
C 1.48 0.02 1.70 10.11 -6.51 8.00
H 4.52 0.00 0.81 7.41 4.82 -3.74
H 3.94 -0.55 2.16 0.41 -0.43 -2.18
H 3.21 0.88 -0.89 -0.99 0.06 -0.32
H 0.86 1.68 -1.54 -0.80 1.31 -2.40
H -1.46 2.05 -1.00 1.30 -2.20 1.47
H -1.85 2.30 0.67 1.59 -2.97 -1.08
H -0.94 -0.58 -1.67 -2.88 0.41 1.16
H -3.79 -1.91 -0.60 3.60 0.21 -2.03
H -1.82 -2.70 -2.56 5.04 -0.08 -2.45
H -0.74 0.07 2.14 3.65 0.35 -1.33
H 1.60 -0.62 2.62 0.01 0.68 -0.32

CCC[C@@](O)(C#N)CC

Energy above the relaxed shape: 6.83 eV

22
positions, forces
C 1.34 -1.96 2.02 2.21 -3.13 -5.41
C 0.50 -0.85 1.77 -3.32 4.87 -1.80
C 0.23 -0.64 0.17 -4.46 2.17 4.30
C -0.68 0.56 -0.27 0.11 0.91 8.48
O -1.98 0.34 0.78 0.91 3.02 -3.28
C -0.09 1.88 0.27 2.14 2.89 2.54
N 0.44 2.84 0.79 -2.45 -4.24 -2.55
C -1.22 0.81 -1.51 11.66 -17.80 -4.78
C 0.17 1.10 -2.54 -3.18 -7.62 0.16
H 1.51 -2.04 3.03 0.67 -0.87 2.06
H 2.44 -1.75 1.36 -3.03 -1.01 2.10
H 0.76 -2.90 1.48 2.02 1.73 1.72
H 1.01 0.11 2.13 -1.02 -1.06 -0.23
H -0.58 -0.94 2.25 2.26 0.28 -0.78
H 1.00 -0.58 -0.40 5.52 0.20 -2.99
H -0.34 -1.41 -0.17 -1.52 -2.76 -0.78
H -2.49 1.16 0.42 0.75 -2.28 1.47
H -1.69 1.49 -1.65 -10.56 13.89 -2.51
H -1.55 -0.30 -1.97 -0.01 3.21 1.06
H -0.13 1.14 -3.55 -0.16 0.78 -0.76
H 0.92 0.19 -2.45 -1.77 1.22 -0.27
H 0.68 1.75 -2.07 3.23 5.60 2.25

C=C[C@@H](S/C=C/[S@](C)=O)C(F)F

Energy above the relaxed shape: 7.57 eV

22
positions, forces
C -2.66 -0.20 -0.35 2.22 2.16 -1.44
C -1.82 -0.11 -1.50 -3.15 5.58 8.58
C -0.93 1.03 -1.72 2.91 0.30 9.96
S 0.91 0.52 -1.38 0.05 -0.54 -1.17
C 1.04 0.14 0.32 -19.35 3.35 -9.30
C 1.98 0.12 0.95 16.93 -3.45 10.76
S 1.77 -0.16 2.74 16.01 1.06 -2.46
C 2.19 -1.85 2.90 2.15 -3.85 -2.44
O 0.52 -0.18 3.08 -16.67 0.76 3.81
C -0.83 1.74 -2.87 -9.15 -5.78 -4.44
F -0.80 0.72 -3.88 1.06 1.76 0.40
F -2.28 2.14 -3.03 2.22 0.42 -0.10
H -3.33 -1.02 -0.18 0.02 -0.43 -0.13
H -2.71 0.63 0.50 0.37 -1.66 -2.21
H -1.75 -0.78 -2.15 0.11 -6.18 -5.53
H -0.99 1.79 -0.71 -0.33 -1.63 -2.91
H -0.04 0.35 0.89 2.35 -1.09 -1.32
H 3.03 -0.11 0.64 -0.80 0.77 0.16
H 1.35 -2.45 2.24 2.21 1.29 1.46
H 2.16 -2.30 3.95 -0.06 1.29 -1.35
H 3.36 -2.06 2.46 -3.32 0.41 1.07
H -0.34 2.51 -3.10 4.25 5.47 -1.39

CC(=O)ONCS

Energy above the relaxed shape: 3.82 eV

14
positions, forces
C -1.78 0.33 1.65 8.16 -0.22 -0.61
C -1.14 0.51 0.32 0.94 4.72 -7.06
O -1.18 1.59 -0.60 -0.26 -4.96 5.40
O -0.47 -0.52 -0.11 0.51 -1.27 0.30
N 0.08 -0.49 -1.52 0.76 3.48 0.86
C 1.63 -0.81 -1.38 -5.22 3.36 7.15
S 2.51 0.43 -0.24 1.68 1.49 -5.89
H -2.32 1.11 1.77 -3.98 4.59 1.43
H -0.83 0.34 2.36 -2.15 -0.02 -1.03
H -2.15 -0.59 1.63 -2.17 -3.78 0.41
H -0.15 0.72 -1.60 0.78 -3.37 0.08
H 1.97 -0.69 -2.26 2.65 0.39 -6.20
H 1.69 -1.70 -0.87 0.32 -2.21 0.38
H 2.11 0.01 0.80 -2.01 -2.21 4.78